## Computed reaction enthalpies from bond strengths (isolated molecules, 298.15 K, bond dissociation enthalpies in kcal/mol, machine-learned potential, ±0.5 kcal/mol)

CC#CCC(=O)OO[N+](=O)[O-] + chloromethane (CCl) → CCC(=O)OO[N+](=O)[O-] + CC#CCl
Broken: C-C in CC#CCC(=O)OO[N+](=O)[O-] 118.2, C-Cl in chloromethane (CCl) 83.6
Formed: C-C in CCC(=O)OO[N+](=O)[O-] 87.4, C-Cl in CC#CCl 109.7
ΔH = 201.8 - 197.1 = 4.7 kcal/mol

peroxyacetyl nitrate (CC(=O)OO[N+](=O)[O-]) + methane (C) → methyl nitrate (CO[N+](=O)[O-]) + acetic acid (CC(=O)O)
Broken: O-O in peroxyacetyl nitrate (CC(=O)OO[N+](=O)[O-]) 30.0, C-H in methane (C) 104.7
Formed: O-C in methyl nitrate (CO[N+](=O)[O-]) 81.4, O-H in acetic acid (CC(=O)O) 109.3
ΔH = 134.7 - 190.7 = -56.0 kcal/mol